Reaction enthalpies from bond strengths, computed (gas phase, 298.15 K, bond dissociation enthalpies in kcal/mol, ±0.6 kcal/mol)

Cc1ccccc1CO + C → CC + OCc1ccccc1: ΔH 5.4 kcal/mol
  broken: C-C in Cc1ccccc1CO 103.3, C-H in C 104.7
  formed: C-C in CC 90.0, C-H in OCc1ccccc1 112.6

Cc1ccccc1Cc1ccccc1 + BrBr → Cc1ccccc1Br + BrCc1ccccc1: ΔH -4.3 kcal/mol
  broken: C-C in Cc1ccccc1Cc1ccccc1 90.9, Br-Br in BrBr 46.0
  formed: C-Br in Cc1ccccc1Br 82.7, C-Br in BrCc1ccccc1 58.5